## Acidities, computed (gas phase, 298.15 K, ±1.9 kJ/mol)

### N#Cc1ccc(CC(CO)OC(F)(F)F)cc1

ion formed	atom	deprotonation enthalpy (kJ/mol)
N#Cc1ccc(CC(C[O-])OC(F)(F)F)cc1	O	1473

### NC(=O)C(CO)C[SiH3]

ion formed	atom	deprotonation enthalpy (kJ/mol)
[NH-]C(=O)C(CO)C[SiH3]	N	1451
NC(=O)[C-](CO)C[SiH3]	C	1521

### NC(CO)CBr

ion formed	atom	deprotonation enthalpy (kJ/mol)
NC(C[O-])CBr	O	1529
[NH-]C(CO)CBr	N	1553